## Proton affinities (calculated, gas phase, 298.15 K, machine-learned potential, ±2 kJ/mol)

### N#CCCc1cccc(-c2ccccc2)c1

| ion formed | atom | proton affinity (kJ/mol) |
| --- | --- | --- |
| [NH+]#CCCc1cccc(-c2ccccc2)c1 | N | 812.5 |

### N#CCCc1cccc(C(=O)O)c1

| ion formed | atom | proton affinity (kJ/mol) |
| --- | --- | --- |
| N#CCCc1cccc(C(O)=[OH+])c1 | O | 859.5 |
| N#CCCc1cccc(C(=O)[OH2+])c1 | O | 793.6 |